# Reaction thermochemistry, calculated (gas phase, 298.15 K, machine-learned potential, ±0.03 eV)

| reaction | ΔH (eV) |
| --- | --- |
| FC(F)(F)C1CC(S)CO1 + chlorine (ClCl) = FC(F)(F)C1CC(S)(Cl)CO1 + hydrogen chloride (Cl) | -1.227 |
| FC(F)(F)C1CC(S)CO1 + methane (C) = CC1CC(S)CO1 + fluoroform (FC(F)F) | 0.274 |
| FC(F)(F)C1CC(S)CO1 + chlorine (ClCl) = FC(F)(F)C1OCC(S)C1Cl + hydrogen chloride (Cl) | -1.186 |